**Geometry, computed (gas phase, Å, at the energy minimum)**

CC(C)(C)N(O)[C@@H]1CN[C@@H]2CO[C@](S)(/C(C#N)=N/O)[C@@H]12, C12H20N4O3S

40
CC(C)(C)N(O)[C@@H]1CN[C@@H]2CO[C@](S)(/C(C#N)=N/O)[C@@H]12
C 0.4891 1.9528 2.1455
H 1.8685 1.0079 -1.7711
H 1.1970 -0.0828 0.9287
H 2.3161 2.4892 0.1872
H 1.2166 -4.2083 -1.5035
N -2.8526 -2.5237 1.0811
H 1.9813 -2.3593 -0.1341
C 0.2071 -1.2365 -0.5767
N 2.0770 -1.1010 -1.8560
H 1.4516 1.4553 2.2595
C 1.3906 -2.0615 -1.0107
H -1.8866 2.7284 1.0754
N -3.0109 -0.2325 -1.5109
C 1.4035 3.0789 0.1006
C -2.1059 -1.9410 0.2210
O -0.4900 -3.4097 -0.6726
C 2.0295 0.1788 -1.0886
S 0.0608 -2.5166 1.8398
C -0.6246 -2.2577 0.1679
H -0.3325 -0.9993 -1.4979
H -4.6060 -2.6622 1.6497
H -1.2469 3.5754 -0.3408
H -1.3693 1.2215 -1.5109
H 3.0350 -1.3653 -2.0376
C -2.6420 -1.0167 -0.7430
O -0.4462 1.4796 -1.4004
H -0.8906 -3.3692 2.2327
C 0.6644 -3.2734 -1.5553
H 0.5142 2.8524 2.7593
H 1.2282 3.3079 -0.9490
H 0.3160 -3.0947 -2.5730
C 0.8283 0.0478 -0.0868
H -0.8352 4.1390 1.2816
O -4.1791 -2.1815 0.9355
H 1.5630 4.0159 0.6347
C -1.0210 3.2545 0.6732
C 0.2037 2.3458 0.6982
H -0.2926 1.2951 2.5254
N -0.1661 1.1161 -0.0421
H 2.9566 0.3507 -0.5360

Rotational constants (GHz): 0.414, 0.277, 0.225

CC(C)(C)N(O)c1c([N+](=O)[O-])ccc2[nH]nnc12, C10H13N5O3

31
CC(C)(C)N(O)c1c([N+](=O)[O-])ccc2[nH]nnc12
O 3.1170 0.4441 -0.6698
N 2.2894 1.3349 -0.7066
H 0.4292 1.5256 1.3776
H -1.6435 0.0565 1.3192
C 0.4668 1.9229 -2.1899
C 0.2534 -0.0959 -0.7812
C 1.1244 -1.6640 2.4995
C -0.7346 1.7238 -2.8282
O 0.3678 -2.2985 -0.0959
H 0.7106 0.9548 3.0143
N -2.6461 0.0556 -2.7744
H -1.0950 2.4066 -3.5814
H -1.5272 -1.6774 1.6547
N 0.7329 -0.9646 0.2189
H -0.5990 -2.3228 -0.1878
C -1.4443 0.5855 -2.4301
H 1.9937 0.8074 1.8153
C 0.9170 0.7483 1.9652
H 2.1906 -1.6386 2.2805
C -0.9817 -0.2861 -1.4442
H 1.0827 2.7764 -2.4294
C 0.3925 -0.6432 1.6380
C 0.9504 1.0206 -1.2203
N -2.9097 -1.0592 -2.0626
H -3.3142 0.3630 -3.4577
N -1.9241 -1.2730 -1.2593
H -1.3034 -0.5122 2.9534
H 0.9730 -1.4214 3.5510
C -1.1121 -0.7001 1.8972
O 2.4860 2.5008 -0.3811
H 0.7575 -2.6698 2.3151

Rotational constants (GHz): 0.576, 0.441, 0.294

CC(C)(C)N(O)c1ccco1, C8H13NO2

24
CC(C)(C)N(O)c1ccco1
H 2.6190 -0.0929 -0.9011
C 0.8176 1.6729 -1.8187
H -1.1184 -3.9067 0.7156
C -1.0130 -0.7612 0.3174
H 1.3276 -1.0340 -1.6663
H 2.0231 1.8475 0.6372
H 1.8456 2.0273 -1.8871
H -1.9342 -2.5145 2.9209
H 1.5654 -1.1079 0.0839
C 0.6725 0.7455 -0.6207
H -2.2106 1.3129 -1.0887
O -1.5961 1.3430 -0.3513
C -1.5989 -2.1253 1.9761
H 0.1632 2.5365 -1.7228
N -0.7277 0.2334 -0.6329
C 1.5977 -0.4532 -0.7858
H 0.5703 1.1416 -2.7373
C 0.9957 1.4859 0.6736
H 0.8988 0.8249 1.5343
H -1.6961 0.1255 2.1752
O -0.8597 -2.0362 -0.1293
C -1.2068 -2.8536 0.9038
H 0.3339 2.3388 0.8077
C -1.4688 -0.7504 1.5962

Rotational constants (GHz): 2.114, 0.817, 0.743